## Calculated enthalpies of homolysis (gas phase, 298.15 K, some bonds left out, ±2 kJ/mol)

### NCC(N)C(=O)NCCl

bond,radicals formed,enthalpy of homolysis (kJ/mol)
N-H,NCC(N)C(=O)[N]CCl + [H] (hydrogen atom),479.2
N-H,[NH]C(CN)C(=O)NCCl + [H] (hydrogen atom),424.8
N-H,[NH]CC(N)C(=O)NCCl + [H] (hydrogen atom),421.8
C-N,NCC(N)[C]=O + [NH]CCl,415.1
C-N,[NH]C(=O)C(N)CN + [CH2]Cl,413.3
C-H,NCC(N)C(=O)N[CH]Cl + [H] (hydrogen atom),394.8
C-H,N[CH]C(N)C(=O)NCCl + [H] (hydrogen atom),393.0
C-N,[NH2] (amino radical) + [CH2]C(N)C(=O)NCCl,373.3
C-C,N[CH]CN + O=[C]NCCl,357.0
C-N,NC[CH]C(=O)NCCl + [NH2] (amino radical),353.2
C-H,NC[C](N)C(=O)NCCl + [H] (hydrogen atom),347.2
C-Cl,[CH2]NC(=O)C(N)CN + [Cl] (chlorine atom),324.8
C-C,[CH2]N + N[CH]C(=O)NCCl,291.3

### NCC(N)C(=O)NCc1ccccc1

bond,radicals formed,enthalpy of homolysis (kJ/mol)
C-H,NCC(N)C(=O)NCc1cc[c]cc1 + [H] (hydrogen atom),472.1
C-H,NCC(N)C(=O)NCc1[c]cccc1 + [H] (hydrogen atom),471.9
C-H,NCC(N)C(=O)NCc1c[c]ccc1 + [H] (hydrogen atom),466.9
N-H,NCC(N)C(=O)[N]Cc1ccccc1 + [H] (hydrogen atom),458.0
N-H,[NH]C(CN)C(=O)NCc1ccccc1 + [H] (hydrogen atom),422.7
N-H,[NH]CC(N)C(=O)NCc1ccccc1 + [H] (hydrogen atom),421.7
C-N,NCC(N)[C]=O + [NH]Cc1ccccc1,415.5
C-C,[CH2]NC(=O)C(N)CN + [c]1ccccc1 (phenyl radical),395.8
C-H,N[CH]C(N)C(=O)NCc1ccccc1 + [H] (hydrogen atom),384.6
C-N,[NH2] (amino radical) + [CH2]C(N)C(=O)NCc1ccccc1,369.2
C-N,[NH]C(=O)C(N)CN + [CH2]c1ccccc1 (benzyl radical),362.8
C-N,NC[CH]C(=O)NCc1ccccc1 + [NH2] (amino radical),354.2
C-H,NC[C](N)C(=O)NCc1ccccc1 + [H] (hydrogen atom),349.1
C-C,N[CH]CN + O=[C]NCc1ccccc1,348.2
C-H,NCC(N)C(=O)N[CH]c1ccccc1 + [H] (hydrogen atom),347.4
C-C,[CH2]N + N[CH]C(=O)NCc1ccccc1,304.6

### NCCNC(=O)C(N)C(=O)O

bond,radicals formed,enthalpy of homolysis (kJ/mol)
C-O,NCCNC(=O)C(N)[C]=O + [OH] (hydroxyl radical),480.0
N-H,NCC[N]C(=O)C(N)C(=O)O + [H] (hydrogen atom),475.7
C-N,[NH]CCN + NC([C]=O)C(=O)O,438.9
C-N,[CH2]CN + [NH]C(=O)C(N)C(=O)O,425.4
N-H,[NH]C(C(=O)O)C(=O)NCCN + [H] (hydrogen atom),423.1
N-H,[NH]CCNC(=O)C(N)C(=O)O + [H] (hydrogen atom),419.4
C-H,N[CH]CNC(=O)C(N)C(=O)O + [H] (hydrogen atom),390.2
C-H,NC[CH]NC(=O)C(N)C(=O)O + [H] (hydrogen atom),388.0
C-N,[NH2] (amino radical) + [CH2]CNC(=O)C(N)C(=O)O,367.4
C-N,NCCNC(=O)[CH]C(=O)O + [NH2] (amino radical),353.0
C-C,N[CH]C(=O)NCCN + O=[C]O,332.8
C-H,NCCNC(=O)[C](N)C(=O)O + [H] (hydrogen atom),326.9
C-C,[CH2]N + [CH2]NC(=O)C(N)C(=O)O,325.5
C-C,NCCN[C]=O + N[CH]C(=O)O,303.4

### NCCNC(=O)C(N)C(N)=O

bond,radicals formed,enthalpy of homolysis (kJ/mol)
N-H,[NH]C(=O)C(N)C(=O)NCCN + [H] (hydrogen atom),478.9
N-H,NCC[N]C(=O)C(N)C(N)=O + [H] (hydrogen atom),464.7
C-N,NCCNC(=O)C(N)[C]=O + [NH2] (amino radical),443.6
C-N,[NH]CCN + NC(=O)C(N)[C]=O,438.6
N-H,[NH]C(C(N)=O)C(=O)NCCN + [H] (hydrogen atom),424.7
N-H,[NH]CCNC(=O)C(N)C(N)=O + [H] (hydrogen atom),423.2
C-N,[CH2]CN + [NH]C(=O)C(N)C(N)=O,418.7
C-H,NC[CH]NC(=O)C(N)C(N)=O + [H] (hydrogen atom),392.6
C-H,N[CH]CNC(=O)C(N)C(N)=O + [H] (hydrogen atom),389.8
C-N,[NH2] (amino radical) + [CH2]CNC(=O)C(N)C(N)=O,365.2
C-N,NCCNC(=O)[CH]C(N)=O + [NH2] (amino radical),346.8
C-H,NCCNC(=O)[C](N)C(N)=O + [H] (hydrogen atom),338.4
C-C,[CH2]N + [CH2]NC(=O)C(N)C(N)=O,320.9
C-C,N[CH]C(=O)NCCN + N[C]=O,318.3
C-C,NCCN[C]=O + N[CH]C(N)=O,316.5